Calculated tautomers (gas phase, 298.15 K, machine-learned potential, ±0.016 eV):

tautomer A: tautomer B, ΔH (A to B) (eV), ΔG (A to B) (eV), B at equilibrium (%)
- O=C1OCC1C1CC1: OC1=C(C2CC2)CO1, 1.381, 1.341, <1